Bond strengths of N#CC1CCSCN1 (calculated, isolated molecules, 298.15 K, some bonds left out, ±1.9 kJ/mol)

bond: radicals formed; bond dissociation enthalpy (kJ/mol)
- C-C: [C]#N + [CH]1CCSCN1; 473
- C-H: N#CC1[CH]CSCN1 + [H] (hydrogen atom); 417
- C-H: N#CC1C[CH]SCN1 + [H] (hydrogen atom); 391
- C-H: N#CC1CCS[CH]N1 + [H] (hydrogen atom); 390
- N-H: N#CC1CCSC[N]1 + [H] (hydrogen atom); 403